## Calculated bonds broken and formed (gas phase, 298.15 K, bond dissociation enthalpies in kcal/mol, ±0.5 kcal/mol)

C=COC(=O)CN + hydrogen fluoride, F → NCF + C=COC=O; broken C-C in C=COC(=O)CN 86.9, F-H in hydrogen fluoride, F 136.3; formed C-F in NCF 113.6, C-H in C=COC=O 98.9; ΔH 223.2 - 212.5 = 10.7 kcal/mol

C=COC(=O)CSC + hydrogen, [H][H] → C=COC(=O)CS + methane, C; broken S-C in C=COC(=O)CSC 75.3, H-H in hydrogen, [H][H] 104.1; formed S-H in C=COC(=O)CS 87.7, C-H in methane, C 104.7; ΔH 179.4 - 192.4 = -13.0 kcal/mol

C=COC(=O)Cc1ccc(C(F)(F)F)cc1 + ammonia, N → NCc1ccc(C(F)(F)F)cc1 + C=COC=O; broken C-C in C=COC(=O)Cc1ccc(C(F)(F)F)cc1 80.3, N-H in ammonia, N 107.2; formed C-N in NCc1ccc(C(F)(F)F)cc1 73.3, C-H in C=COC=O 98.9; ΔH 187.5 - 172.2 = 15.3 kcal/mol

C=COC(=O)Cc1ccc([N+](=O)[O-])cc1 + hydrogen chloride, Cl → C=COC(=O)CCl + nitrobenzene, O=[N+]([O-])c1ccccc1; broken C-C in C=COC(=O)Cc1ccc([N+](=O)[O-])cc1 98.4, Cl-H in hydrogen chloride, Cl 103.0; formed C-Cl in C=COC(=O)CCl 75.7, C-H in nitrobenzene, O=[N+]([O-])c1ccccc1 113.4; ΔH 201.4 - 189.1 = 12.3 kcal/mol

C=COC(=O)Cc1ccco1 + hydrogen, [H][H] → vinyl acetate, C=COC(C)=O + furan, c1ccoc1; broken C-C in C=COC(=O)Cc1ccco1 106.3, H-H in hydrogen, [H][H] 104.1; formed C-H in vinyl acetate, C=COC(C)=O 98.3, C-H in furan, c1ccoc1 119.9; ΔH 210.4 - 218.2 = -7.8 kcal/mol